# Deprotonation enthalpies of C#CCOC(=O)CON=O (computed, isolated molecules, 298.15 K, from a machine-learned potential, ±2 kJ/mol)

| ion formed | atom | deprotonation enthalpy (kJ/mol) |
| --- | --- | --- |
| C#CCOC(=O)[CH-]ON=O | C | 1488 |
| [C-]#CCOC(=O)CON=O | C | 1527 |